Computed heats of reaction (gas phase, 298.15 K, machine-learned potential, ±0.03 eV)

{"reaction": "NCc1cccc(OCCO)c1 + C -> CCOc1cccc(CN)c1 + CO", "reaction_enthalpy_ev": 0.269}
{"reaction": "NCc1cccc(OCCO)c1 + O[N+](=O)[O-] -> NCc1cc(OCCO)cc([N+](=O)[O-])c1 + O", "reaction_enthalpy_ev": -1.295}
{"reaction": "NCc1cccc(OCCO)c1 + ClCl -> NCc1cccc(OC(Cl)CO)c1 + Cl", "reaction_enthalpy_ev": -1.358}
{"reaction": "NCc1cccc(OCCO)c1 + ClCl -> NCc1cccc(OCCO)c1Cl + Cl", "reaction_enthalpy_ev": -1.235}
{"reaction": "CC(=O)NCSCC(=O)O + C -> CC(=O)O + CSCNC(C)=O", "reaction_enthalpy_ev": 0.057}
{"reaction": "CC(=O)NCSCC(=O)O + O -> CC(=O)O + NCSCC(=O)O", "reaction_enthalpy_ev": 0.200}
{"reaction": "CC(=O)NCSCC(=O)O + C -> CCSCNC(C)=O + O=CO", "reaction_enthalpy_ev": 0.328}
{"reaction": "CC(=O)NCSCC(=O)O -> CSCNC(C)=O + O=C=O", "reaction_enthalpy_ev": -0.337}
{"reaction": "[N-]=[N+]=NC=CO + O -> [N-]=[N+]=NC(O)CO", "reaction_enthalpy_ev": -0.369}
{"reaction": "[N-]=[N+]=NC=CO + Br -> [N-]=[N+]=NC(Br)CO", "reaction_enthalpy_ev": -0.501}
{"reaction": "[N-]=[N+]=NC=CO + Cl -> [N-]=[N+]=NC(Cl)CO", "reaction_enthalpy_ev": -0.419}
{"reaction": "[N-]=[N+]=NC=CO + BrBr -> [N-]=[N+]=NC(Br)C(O)Br", "reaction_enthalpy_ev": -1.031}
{"reaction": "CCCOC(=O)CC(C)=O + C -> CC + CCOC(=O)CC(C)=O", "reaction_enthalpy_ev": 0.128}
{"reaction": "CCCOC(=O)CC(C)=O + ClCl -> CCC(Cl)OC(=O)CC(C)=O + Cl", "reaction_enthalpy_ev": -1.308}
{"reaction": "CCCOC(=O)CC(C)=O + CO -> CCCOC(=O)CC(C)(O)OC", "reaction_enthalpy_ev": -0.565}
{"reaction": "CCCOC(=O)CC(C)=O + O -> CC(=O)CC(=O)O + CCCO", "reaction_enthalpy_ev": 0.225}